Computed deprotonation enthalpy by substituent (isolated molecules, 298.15 K, machine-learned potential, ±2 kJ/mol)

substituent: molecule | product | deprotonation enthalpy (kJ/mol)
- carboxy: O=C(O)CCCC(F)(F)F | O=C(O)[CH-]CCC(F)(F)F | 1507
- methoxycarbonyl: COC(=O)CCCC(F)(F)F | COC(=O)[CH-]CCC(F)(F)F | 1520
- nitro: O=[N+]([O-])CCCC(F)(F)F | O=[N+]([O-])[CH-]CCC(F)(F)F | 1451
- acetyl: CC(=O)CCCC(F)(F)F | CC(=O)[CH-]CCC(F)(F)F | 1497
- methylsulfonyl: CS(=O)(=O)CCCC(F)(F)F | CS(=O)(=O)[CH-]CCC(F)(F)F | 1504
- formyl: O=CCCCC(F)(F)F | O=C[CH-]CCC(F)(F)F | 1486
- carbamoyl: NC(=O)CCCC(F)(F)F | NC(=O)[CH-]CCC(F)(F)F | 1532
- cyano: N#CCCCC(F)(F)F | N#C[CH-]CCC(F)(F)F | 1532